## Bond lengths and angles of CCCC(=O)O/N=C/CCO, calculated (gas phase, atoms numbered as in the SMILES, hydrogens last)

bond: length (Å)
C1-C2: 1.522
C2-C3: 1.522
C3-C4: 1.506
C4=O5: 1.195
C4-O6: 1.370
O6-N7: 1.416
N7=C8: 1.272
C8-C9: 1.493
C9-C10: 1.522
C10-O11: 1.411
C1-H12: 1.088
C1-H13: 1.091
C1-H14: 1.089
C2-H15: 1.089
C2-H16: 1.090
C3-H17: 1.092
C3-H18: 1.090
C8-H19: 1.087
C9-H20: 1.093
C9-H21: 1.093
C10-H22: 1.093
C10-H23: 1.088
O11-H24: 0.963

angle: value (degrees)
C1-C2-C3: 112.3
C2-C3-C4: 112.1
C3-C4-O5: 126.4
C3-C4-O6: 109.5
O5-C4-O6: 124.2
C4-O6-N7: 111.7
O6-N7-C8: 109.9
N7-C8-C9: 118.8
C8-C9-C10: 113.7
C9-C10-O11: 112.8